Calculated forces (±0.009 eV/Å), one bond to hydrogen stretched or pressed. Atoms in the order of the SMILES, hydrogens last

molecule                      bond     relaxed length (Å)  length (Å)  force on H, away from its neighbour (eV/Å)  energy above the relaxed shape (eV)
COC[C@@H]1C=C[C@H](O)C=C1     C10–H22  1.083               0.996       3.838                                       0.153
C=C(/C=C/C(F)F)c1ccc(C#N)cc1  C10–H22  1.080               1.403       -4.827                                      1.050